Reaction enthalpies from bond strengths, calculated (isolated molecules, 298.15 K, bond dissociation enthalpies in kcal/mol, ±0.5 kcal/mol):

CC(=O)Cc1ccc(N)cc1 + Br -> CC(=O)Br + Cc1ccc(N)cc1; broken C-C in CC(=O)Cc1ccc(N)cc1 70.5, Br-H in Br 87.2; formed C-Br in CC(=O)Br 69.3, C-H in Cc1ccc(N)cc1 88.3; ΔH 157.7 - 157.6 = 0.1 kcal/mol